## Geometry, calculated (isolated molecules, Å, at the energy minimum)

### CN(/C=C/O)CC1CC1, C7H13NO

Rotational constants (GHz): 3.116, 0.805, 0.751

22
CN(/C=C/O)CC1CC1 C7H13NO
H -1.3483 2.6379 -0.2212
H 0.1464 0.9911 -1.3475
H -1.7791 -2.3670 -0.5428
H 1.3007 0.6284 1.4779
C 0.8748 2.7217 -0.1845
H -1.6787 -0.3589 0.7788
C -0.8960 -0.8669 1.3569
H 2.0620 -0.0261 0.0336
C -0.8071 -2.4085 -1.0058
O -0.8086 -3.2358 -2.1038
H 1.6421 2.9159 0.5515
C 0.2704 -1.7639 -0.5443
H 0.9195 3.3484 -1.0614
H -0.6076 2.2146 1.3870
H 0.0750 -3.2558 -2.4776
C -0.4773 2.2975 0.3175
H -0.7112 -0.2946 2.2639
H -1.2596 -1.8550 1.6370
C 1.0986 0.2324 0.4790
N 0.3466 -1.0066 0.6315
C 0.4251 1.2983 -0.3480
H 1.2124 -1.8473 -1.0777

### CN(/C=C\O)CC1CC1, C7H13NO

Rotational constants (GHz): 3.598, 0.804, 0.747

22
CN(/C=C\O)CC1CC1 C7H13NO
C -0.8427 1.4350 -1.4449
H -0.3675 1.2790 -2.4091
O -2.5676 2.3708 -0.1376
H 1.7695 1.0745 -0.8255
C 1.5197 -1.6726 1.2006
C -1.9581 2.1580 -1.3259
H -2.0100 1.9030 0.5046
N -0.2733 0.8653 -0.2643
H 0.3705 -0.9614 -1.1332
H -0.4598 -0.9143 1.8252
H -2.4568 2.6258 -2.1602
H 2.2336 -1.4720 0.4147
H -1.3115 -0.8876 -0.5998
H 0.4783 -3.1967 -0.0315
C 0.0964 -1.2533 0.9612
C 0.4656 -2.7087 0.9324
C 1.0714 1.3844 -0.0346
H 1.0323 2.4707 -0.0144
H 1.9123 -1.5969 2.2031
C -0.2950 -0.5972 -0.3321
H 0.1430 -3.3310 1.7524
H 1.4498 1.0250 0.9189

### CN(/C=C/O)CC1CCC1, C8H15NO

Rotational constants (GHz): 2.076, 0.759, 0.616

25
CN(/C=C/O)CC1CCC1 C8H15NO
H -1.6618 -1.5795 -0.2093
C 1.2131 -0.3894 -1.0723
C -1.8671 -0.5171 -0.1223
H 0.2851 -0.0179 2.3280
C 0.0554 -0.3378 1.3083
H -2.8832 1.1321 -1.0238
H 1.1110 1.2693 0.3308
H 3.2432 0.3088 1.1772
C -1.5469 1.4961 1.1513
H -1.0904 1.8434 2.0761
H 2.5703 -1.3247 1.0060
C 2.5725 -0.3154 0.5904
N -1.3094 0.0786 1.0149
H 0.8500 -1.4183 -1.0980
H -1.1406 2.0861 0.3178
H 3.1524 0.5941 -1.3121
C 2.7510 -0.3483 -0.9434
C 1.1251 0.1777 0.3643
H 0.0770 -1.4316 1.3020
H -3.0373 -1.4997 -2.0364
C -2.6451 0.0811 -1.0312
H 0.7405 0.1700 -1.8757
H 3.3213 -1.1689 -1.3720
H -2.6199 1.6796 1.2024
O -3.2661 -0.5682 -2.0730

### CN(/C=C\O)CC1CCC1, C8H15NO

Rotational constants (GHz): 1.980, 0.865, 0.700

25
CN(/C=C\O)CC1CCC1 C8H15NO
H 1.8049 0.3259 0.7682
C 1.0438 -1.6344 -0.8601
C -0.5841 1.1076 2.2334
C 0.9041 0.5286 0.1652
H -2.5907 0.2523 2.3848
C 0.0604 -2.4246 -1.2960
H 2.0281 -0.3212 -2.8694
N 0.9395 -0.2275 -1.0880
H 0.9219 1.5905 -0.0942
H -0.1684 2.1078 2.1009
H -1.5848 1.6034 -0.1787
H -2.3214 -0.0117 -0.0873
C -1.7033 0.7117 0.4394
H 1.8929 1.2952 -2.1586
O -1.0332 -1.9452 -1.9311
H -0.2680 0.7161 3.1976
H -0.3792 -0.8159 1.2380
C -0.3331 0.2427 0.9782
H -2.6647 1.9908 2.0488
H -0.8904 -0.9849 -1.9597
H 0.0592 -3.4967 -1.1766
H 3.0105 0.1087 -1.4559
C 2.0314 0.2381 -1.9370
H 1.9143 -2.0390 -0.3507
C -2.0896 1.0820 1.8889

### CN(/C=C/O)CCCO, C6H13NO2

Rotational constants (GHz): 3.334, 0.727, 0.717

22
CN(/C=C/O)CCCO C6H13NO2
C -1.2231 -0.7216 -0.8925
N -0.3260 -0.2211 0.1336
C -2.0919 -0.6645 1.7784
H 1.3492 -1.2660 -0.3233
H 3.2535 0.2315 -1.7163
H -2.1210 -0.0971 -0.9930
H -0.7026 -0.7463 -1.8451
C 0.2452 1.0884 -0.2143
O -2.5540 -0.7357 3.0658
H 0.8520 0.6641 -2.2555
C 1.2882 1.0206 -1.3214
H 2.9057 0.4974 -0.0089
C 2.4778 0.1469 -0.9569
H -2.8219 -1.0357 1.0784
H -1.8666 -0.4307 3.6624
H -0.5579 1.7895 -0.4807
H -0.2053 0.1482 2.1974
H -1.5270 -1.7370 -0.6457
C -0.8796 -0.2217 1.4323
O 2.1426 -1.2255 -0.8756
H 1.6382 2.0392 -1.5053
H 0.7243 1.4772 0.6863

### CN(/C=C\O)CCCO, C6H13NO2

Rotational constants (GHz): 1.858, 1.490, 1.009

22
CN(/C=C\O)CCCO C6H13NO2
C 0.0891 -1.1648 -1.4310
C 0.4641 -1.0004 0.0364
H 0.0224 0.3548 2.7880
H 0.4641 -1.9667 0.5556
H 0.6643 -1.9861 -1.8623
O -0.2840 1.2400 -1.6721
N -0.4473 -0.0570 0.7196
H 0.0323 -0.0208 -3.2601
H 1.4443 0.2888 -2.2472
H 1.4722 -0.5918 0.1055
H -2.1362 -1.2477 0.3773
C 0.3673 0.0980 -2.2293
H -0.7015 0.9313 -0.8454
H -2.3408 0.0119 1.5968
H -1.4181 -1.4565 1.9850
C 0.1950 0.6716 1.7657
H 0.8215 1.9251 -0.3652
H -0.9659 -1.4338 -1.5215
O 1.3758 2.2497 0.3689
H 1.5102 2.1770 2.3870
C 1.0197 1.7034 1.5496
C -1.6485 -0.7260 1.1986